# Computed geometry (gas phase, Å, at the energy minimum)

## c1ccc(CC[C@@]23CCCCCC[C@@H]2CCC3)cc1, C19H28

47
c1ccc(CC[C@@]23CCCCCC[C@@H]2CCC3)cc1
H -0.0015 2.3625 2.4100
H 1.9294 0.6499 -0.5445
H 4.0131 -0.4605 -0.9656
H -5.3851 2.6638 -2.9982
C 3.7820 -1.1356 -0.1353
C 3.1036 -0.3154 0.9643
C -2.9891 0.7164 -0.6407
H -3.3905 2.2776 0.7726
H 3.7390 -2.8487 -1.3836
C -4.1195 0.9426 -2.7719
H -0.4687 -2.0540 1.2582
C 1.8591 0.4805 0.5320
H 1.3661 2.5993 0.5686
H 4.7448 -1.4772 0.2530
H -0.3927 -1.9924 -1.2067
C 3.0482 -2.3516 -0.7001
H -4.9140 3.5165 -0.7225
C -4.4510 2.6016 -1.0649
H 1.6923 -2.6608 -2.3499
H -0.5640 1.5500 0.1517
H -2.2987 0.1521 1.2933
H -0.6899 0.0866 2.7115
C 0.8301 1.6595 2.4568
H 1.7536 -1.0125 -1.7958
C -3.5926 1.9023 -0.2232
H -0.3403 0.3007 -1.0444
C 0.3326 0.2132 2.3559
C -4.7167 2.1232 -2.3433
C 1.7709 1.8484 1.2464
C 0.4789 -2.3206 -0.6351
H 2.8795 -0.9537 1.8231
H 2.8540 -3.0716 0.1003
H 3.8509 0.3977 1.3191
H 1.2600 -2.1373 1.3564
H -4.3228 0.5617 -3.7631
H -2.8040 -0.6743 -2.2628
H 0.9591 -0.4426 2.9652
C 0.4980 -0.1893 0.8806
C 0.4463 -1.7147 0.7641
H 1.3403 1.8397 3.4015
C -2.0212 -0.0113 0.2506
H 2.7586 2.1985 1.5435
C 1.7426 -2.0471 -1.4488
H -2.0965 -1.0834 0.0636
C -0.5866 0.4667 0.0087
H 0.3758 -3.4038 -0.5252
C -3.2634 0.2471 -1.9253

Rotational constants (GHz): 0.669, 0.208, 0.178

## c1ccc(CC[C@@]23CCCCCC[C@H]2CCC3)cc1, C19H28

47
c1ccc(CC[C@@]23CCCCCC[C@H]2CCC3)cc1
H 1.0540 -2.9659 -1.9968
H -1.7085 -1.7130 1.9823
H 0.0597 2.5415 1.5811
H -0.7744 3.5109 0.4049
C 2.0504 -0.8532 0.9311
H -2.9610 2.7439 1.1976
C 1.0208 -1.2237 2.0208
H 2.7147 0.8135 -4.7054
H -2.0347 3.6507 2.3693
H -1.7022 -1.2083 -0.1635
H 0.5193 0.9649 -3.5904
C -2.0840 2.6897 1.8510
C 2.3559 -0.0153 -4.1112
H -1.3431 -1.6845 -2.4063
H -3.4545 -0.2407 2.9216
H -0.1295 -1.9622 -0.2392
C -0.7020 -0.8907 -2.0138
C -0.6706 -1.0453 -0.4864
C 3.1323 -1.1592 -3.9713
H -1.2544 -0.9736 3.4966
H -1.8949 1.1895 -0.2933
H -1.1826 0.0493 -2.2867
H -3.1999 1.9408 3.4884
H -1.5024 1.5656 3.6025
H 0.1273 0.6728 2.3809
H 3.0140 -0.5705 1.3517
H 2.2312 -1.6973 0.2652
C 1.1162 0.0676 -3.4842
C -0.1112 0.1277 0.3387
C -0.1467 -0.2387 1.8427
C -2.3415 1.6085 2.9018
H 4.0965 -1.2263 -4.4546
C 1.4168 -2.1323 -2.5853
C -2.6314 0.2010 2.3570
H 3.2481 -3.1194 -3.1017
H 1.4345 -1.1606 3.0271
C -1.4445 -0.7564 2.4405
C -0.8417 2.5758 0.9643
C 0.6335 -0.9827 -2.7053
C 1.4075 0.3046 0.1590
C 2.6555 -2.2213 -3.2087
H -2.9841 0.2747 1.3263
H 1.7161 0.3464 -0.8832
H 0.6678 -2.2488 1.8915
H -0.4060 1.7736 -0.9790
C -0.8546 1.4203 -0.0467
H 1.6882 1.2568 0.6188

Rotational constants (GHz): 0.785, 0.221, 0.204

## OB(O)Sc1cccc2c1ccc1ncoc12, C11H8BNO3S

25
OB(O)Sc1cccc2c1ccc1ncoc12
C 0.4426 -2.7539 0.3629
H 0.4151 -3.8262 0.4931
H -0.9260 1.9941 4.8012
C -0.8901 0.3938 -4.1425
H 0.9206 2.0820 0.7204
H 1.1396 -2.3850 2.3746
C 0.5367 0.0599 0.0775
C 0.1140 -0.7909 -0.9864
C -0.2465 -0.1205 -2.1689
H -0.2504 -2.8041 -1.6622
H -1.2457 0.1772 -5.1341
H 0.2537 3.1474 -1.4097
B -0.1347 0.9610 3.3780
C 0.9026 -0.5645 1.3085
C 0.8551 -1.9372 1.4333
O -1.3444 0.6643 2.8359
O -0.0566 1.7285 4.4941
O -0.6857 -0.6837 -3.3327
H -1.2889 0.1210 2.0465
C 0.0734 -2.1921 -0.8323
S 1.4679 0.3873 2.7025
C 0.2146 2.0759 -1.2842
N -0.6349 1.5468 -3.6317
C -0.2106 1.2416 -2.3374
C 0.5785 1.4774 -0.1063

Rotational constants (GHz): 0.873, 0.281, 0.236

## O[C@@H]1O[C@H]1C(F)(F)F, C3H3F3O2

11
O[C@@H]1O[C@H]1C(F)(F)F
C -0.1608 -0.5354 0.0809
C -0.2754 -0.0595 1.5006
F 0.4450 1.0381 1.7250
F -1.5513 0.2190 1.7849
H 0.3945 0.4931 -2.8792
O 1.1667 -0.6246 -0.4277
H -0.8193 -1.3589 -0.1649
O -0.2021 0.1083 -2.2330
C 0.2897 0.3477 -0.9790
H 0.5779 1.3685 -0.7628
F 0.1352 -0.9963 2.3552

Rotational constants (GHz): 4.073, 1.368, 1.289